Vibrations, calculated (isolated molecules, harmonic):

CC(C)c1ccc([Si](C)(C)C)[nH]1, C10H19NSi:

Vibrational wavenumbers, cm⁻¹: 8, 30, 70, 76, 124, 148, 160, 164, 172, 192, 198, 208, 229, 259, 273, 311, 330, 402, 412, 483, 496, 634, 649, 655, 675, 698, 705, 706, 771, 772, 791, 858, 862, 863, 865, 895, 930, 965, 970, 998, 1056, 1083, 1139, 1155, 1196, 1242, 1286, 1287, 1292, 1295, 1331, 1345, 1398, 1402, 1423, 1457, 1459, 1460, 1464, 1469, 1472, 1477, 1490, 1491, 1498, 1511, 1516, 1616, 3024, 3024, 3028, 3030, 3030, 3052, 3097, 3101, 3104, 3105, 3112, 3114, 3115, 3119, 3121, 3123, 3233, 3249, 3663
Zero-point energy: 7.300 eV
Entropy at 298.15 K (vibrations below 60 cm^-1 counted as 60): 526.0 J/(mol K)
Rotational constants (GHz): 1.468, 0.419, 0.393

CCc1ccc(B(O)O)[nH]1, C6H10BNO2:

Vibrational wavenumbers, cm⁻¹: 35, 64, 104, 117, 180, 213, 310, 345, 392, 456, 492, 534, 568, 578, 620, 650, 693, 717, 785, 791, 861, 952, 963, 1010, 1025, 1030, 1060, 1076, 1095, 1155, 1254, 1267, 1297, 1359, 1389, 1389, 1416, 1438, 1466, 1494, 1505, 1510, 1543, 1623, 3036, 3040, 3091, 3117, 3125, 3225, 3250, 3659, 3865, 3890
Zero-point energy: 4.471 eV
Entropy at 298.15 K (vibrations below 60 cm^-1 counted as 60): 417.7 J/(mol K)
Rotational constants (GHz): 2.820, 0.738, 0.611

CCc1ccc(Br)[nH]1, C6H8BrN:

Vibrational wavenumbers, cm⁻¹: 45, 110, 162, 203, 248, 339, 370, 401, 450, 613, 636, 691, 778, 787, 843, 939, 960, 1015, 1049, 1075, 1095, 1154, 1255, 1266, 1300, 1363, 1415, 1430, 1457, 1492, 1504, 1506, 1514, 1624, 3032, 3040, 3091, 3115, 3127, 3248, 3272, 3678
Zero-point energy: 3.515 eV
Entropy at 298.15 K (vibrations below 60 cm^-1 counted as 60): 384.7 J/(mol K)
Rotational constants (GHz): 3.670, 0.641, 0.564